Isomers, computed (isolated molecules, 298.15 K):

C10H17ClN2O6S2 (±1.3 kJ/mol)

isomer: relative enthalpy (kJ/mol)
NS(=O)(=O)[C@H]1C[C@](/C=N\O)(C(=O)O)S[C@]1(Cl)CCCCO: 0.0
NS(=O)(=O)[C@H]1C[C@](/C=N/O)(C(=O)O)S[C@]1(Cl)CCCCO: 2.9
NS(=O)(=O)[C@H]1C[C@](/C=N/O)(C(=O)O)S[C@@]1(Cl)CCCCO: 7.3
NS(=O)(=O)[C@H]1C[C@](/C=N\O)(C(=O)O)S[C@@]1(Cl)CCCCO: 11.1

C9H10O2 (±0.9 kJ/mol)

CC(=O)O[C@H]1[C@H]2C=CC=C[C@H]21: 0.0
CC(=O)O[C@@H]1[C@H]2C=CC=C[C@H]21: 1.2

C8H15NOS (±2 kJ/mol)

CSC1CCN(C(C)=O)CC1: 0.0
CS[C@H]1CCC(=O)[C@@H](CN)C1: 32.3
CS[C@H]1C[C@H](CN)CCC1=O: 34.3
CN(C)[C@H]1C[C@H](S)CCC1=O: 75.6
CN(C)[C@H]1CCC(=O)[C@@H](S)C1: 81.2
CSN1CCC(C(C)=O)CC1: 81.2
CS[C@H]1CN(C2CC2)CCO1: 196.0
CSN1CCO[C@H](C2CC2)C1: 210.9

C11H11N (±0.9 kJ/mol)

C#CC/N=C/c1ccc(C)cc1: 0.0
C#CC/N=C\c1ccc(C)cc1: 20.3